Calculated conformers (isolated molecules, atoms numbered as in the SMILES, hydrogens last, from a machine-learned potential, ±0.1 kcal/mol)

CC(=O)Nc1cc(C(=O)OCC(F)F)cnn1

{"conformer": "1", "shape": "C1-C2-N4-C5 -179°; C2-N4-C5-C6 3°; C6-C7-C8-O9 -176°; C7-C8-O10-C11 -178°; C8-O10-C11-C12 -79°", "delta_e_kcal_per_mol": 0.00}
{"conformer": "2", "shape": "C1-C2-N4-C5 177°; C2-N4-C5-C6 4°; C6-C7-C8-O9 -177°; C7-C8-O10-C11 -179°; C8-O10-C11-C12 -174°", "delta_e_kcal_per_mol": 0.21}
{"conformer": "3", "shape": "C1-C2-N4-C5 177°; C2-N4-C5-C6 3°; C6-C7-C8-O9 2°; C7-C8-O10-C11 -178°; C8-O10-C11-C12 -79°", "delta_e_kcal_per_mol": 0.24}
{"conformer": "4", "shape": "C1-C2-N4-C5 -178°; C2-N4-C5-C6 0°; C6-C7-C8-O9 6°; C7-C8-O10-C11 179°; C8-O10-C11-C12 80°", "delta_e_kcal_per_mol": 0.26}
{"conformer": "5", "shape": "C1-C2-N4-C5 -177°; C2-N4-C5-C6 -1°; C6-C7-C8-O9 -4°; C7-C8-O10-C11 179°; C8-O10-C11-C12 178°", "delta_e_kcal_per_mol": 0.64}

CC#CC[C@@H](CO)[C@H]1CO1

{"conformer": "1", "shape": "C3-C4-C5-C6 173°; C4-C5-C6-O7 56°; C5-C6-O7-H19 57°; C4-C5-C8-C9 -161°; hydrogen bond O7-H···O10 2.00 Å", "delta_e_kcal_per_mol": 0.00}
{"conformer": "2", "shape": "C3-C4-C5-C6 63°; C4-C5-C6-O7 57°; C5-C6-O7-H19 55°; C4-C5-C8-C9 -160°; hydrogen bond O7-H···O10 2.00 Å", "delta_e_kcal_per_mol": 0.43}
{"conformer": "3", "shape": "C3-C4-C5-C6 -61°; C4-C5-C6-O7 -166°; C5-C6-O7-H19 -45°; C4-C5-C8-C9 104°; hydrogen bond O7-H···O10 2.06 Å", "delta_e_kcal_per_mol": 0.50}
{"conformer": "4", "shape": "C3-C4-C5-C6 66°; C4-C5-C6-O7 -169°; C5-C6-O7-H19 -44°; C4-C5-C8-C9 106°; hydrogen bond O7-H···O10 2.06 Å", "delta_e_kcal_per_mol": 0.71}
{"conformer": "5", "shape": "C3-C4-C5-C6 -64°; C4-C5-C6-O7 -61°; C5-C6-O7-H19 177°; C4-C5-C8-C9 93°", "delta_e_kcal_per_mol": 1.19}

C#C/C=C/C=N/C(C)(C)C

{"conformer": "1", "shape": "C3-C4-C5-N6 -180°; C5-N6-C7-C8 -61°", "delta_e_kcal_per_mol": 0.00}
{"conformer": "2", "shape": "C3-C4-C5-N6 0°; C5-N6-C7-C8 179°", "delta_e_kcal_per_mol": 2.37}

C#CCOCOCS

{"conformer": "1", "shape": "C2-C3-O4-C5 67°; C3-O4-C5-O6 67°; O4-C5-O6-C7 60°; C5-O6-C7-S8 64°; O6-C7-S8-H16 -89°", "delta_e_kcal_per_mol": 0.00}
{"conformer": "2", "shape": "C2-C3-O4-C5 -66°; C3-O4-C5-O6 -66°; O4-C5-O6-C7 -69°; C5-O6-C7-S8 91°; O6-C7-S8-H16 -77°", "delta_e_kcal_per_mol": 0.29}
{"conformer": "3", "shape": "C2-C3-O4-C5 -92°; C3-O4-C5-O6 63°; O4-C5-O6-C7 65°; C5-O6-C7-S8 72°; O6-C7-S8-H16 68°", "delta_e_kcal_per_mol": 0.41}
{"conformer": "4", "shape": "C2-C3-O4-C5 -92°; C3-O4-C5-O6 67°; O4-C5-O6-C7 61°; C5-O6-C7-S8 64°; O6-C7-S8-H16 -92°", "delta_e_kcal_per_mol": 0.87}
{"conformer": "5", "shape": "C2-C3-O4-C5 -175°; C3-O4-C5-O6 67°; O4-C5-O6-C7 65°; C5-O6-C7-S8 -93°; O6-C7-S8-H16 76°", "delta_e_kcal_per_mol": 0.96}

16
C#CCOCOCS conformer 1, 0.00 kcal/mol
C 0.0987 -1.1517 -3.3353
C -0.4026 -0.9953 -2.2509
C -1.0010 -0.7930 -0.9282
O -0.0648 -0.9574 0.1268
C 0.9247 0.0349 0.1479
O 0.4144 1.3029 0.4573
C -0.2210 1.3789 1.7118
S 0.8525 1.0975 3.1474
H 0.5344 -1.2946 -4.2930
H -1.4544 0.1994 -0.8842
H -1.7757 -1.5356 -0.7554
H 1.6437 -0.2879 0.8993
H 1.3987 0.1448 -0.8267
H -0.5798 2.3989 1.8008
H -1.0580 0.6865 1.7731
H 0.6901 -0.2283 3.2093

16
C#CCOCOCS conformer 2, 0.29 kcal/mol
C 0.5984 -0.9424 3.2651
C -0.0605 -0.5718 2.3269
C -0.8475 -0.1164 1.1776
O -0.5617 -0.8526 -0.0055
C 0.7441 -0.6600 -0.4728
O 0.9970 0.6471 -0.9069
C 0.3249 1.0037 -2.0892
S -1.3096 1.7598 -1.8717
H 1.1720 -1.2672 4.0973
H -0.6775 0.9479 1.0084
H -1.9064 -0.2694 1.3705
H 1.4730 -0.8498 0.3147
H 0.8584 -1.3691 -1.2941
H 0.2337 0.1431 -2.7526
H 0.9217 1.7719 -2.5728
H -1.9598 0.6252 -1.5949

16
C#CCOCOCS conformer 3, 0.41 kcal/mol
C -2.0972 0.9416 -1.6187
C -1.8804 0.0503 -0.8376
C -1.6587 -1.0332 0.1245
O -0.7299 -0.6936 1.1417
C 0.5905 -1.0454 0.8374
O 1.0998 -0.3727 -0.2791
C 1.2243 1.0182 -0.0976
S 2.5594 1.5099 1.0268
H -2.2836 1.7267 -2.3086
H -2.5973 -1.2580 0.6269
H -1.3288 -1.9304 -0.4056
H 1.1665 -0.8130 1.7326
H 0.6617 -2.1044 0.5857
H 1.3987 1.4383 -1.0818
H 0.3146 1.4447 0.3233
H 3.5604 1.1210 0.2302

16
C#CCOCOCS conformer 4, 0.87 kcal/mol
C 0.0595 -2.0628 -1.8823
C -0.6293 -1.1416 -1.5238
C -1.4760 -0.0127 -1.1273
O -0.7606 1.0235 -0.4737
C -0.7319 0.9026 0.9219
O -0.0063 -0.2006 1.3762
C 1.3560 -0.1903 1.0130
S 2.3332 1.1618 1.7278
H 0.6658 -2.8782 -2.1896
H -1.9144 0.4312 -2.0192
H -2.2873 -0.3716 -0.4886
H -0.2942 1.8332 1.2826
H -1.7376 0.7638 1.3216
H 1.7719 -1.1099 1.4109
H 1.4739 -0.1722 -0.0671
H 2.1774 2.0239 0.7177

O/N=C\n1nnc(C#Cc2nnc[nH]2)n1

{"conformer": "1", "shape": "H16-O1-N2-C3 -1°; N2-C3-N4-N5 -179°; hydrogen bond O1-H···N15 1.85 Å", "delta_e_kcal_per_mol": 0.00}
{"conformer": "2", "shape": "H16-O1-N2-C3 0°; N2-C3-N4-N5 180°; hydrogen bond O1-H···N15 1.85 Å", "delta_e_kcal_per_mol": 0.70}
{"conformer": "3", "shape": "H16-O1-N2-C3 0°; N2-C3-N4-N5 180°; hydrogen bond O1-H···N15 1.85 Å", "delta_e_kcal_per_mol": 0.74}
{"conformer": "4", "shape": "H16-O1-N2-C3 180°; N2-C3-N4-N5 0°", "delta_e_kcal_per_mol": 0.81}
{"conformer": "5", "shape": "H16-O1-N2-C3 -180°; N2-C3-N4-N5 179°", "delta_e_kcal_per_mol": 1.05}

19
O/N=C\n1nnc(C#Cc2nnc[nH]2)n1 conformer 1, 0.00 kcal/mol
O 3.6636 -0.8900 -2.4443
N 3.4781 -2.1988 -2.7725
C 2.4373 -2.8169 -2.3731
N 1.3820 -2.3053 -1.5868
N 0.3597 -3.0720 -1.2171
N -0.4304 -2.3157 -0.5129
C 0.1483 -1.0862 -0.4755
C -0.4048 0.0266 0.1997
C -0.8789 0.9742 0.7774
C -1.4539 2.0670 1.4672
N -1.0540 3.3182 1.4165
N -1.8877 4.0425 2.2335
C -2.7566 3.2099 2.7460
N -2.5308 1.9491 2.2981
N 1.2959 -1.0545 -1.1469
H 2.9087 -0.5742 -1.9133
H 2.3065 -3.8521 -2.6390
H -3.5472 3.4691 3.4267
H -3.0358 1.1092 2.5166

19
O/N=C\n1nnc(C#Cc2nnc[nH]2)n1 conformer 2, 0.70 kcal/mol
O -0.3943 3.7724 1.9971
N 0.4883 4.6066 1.3776
C 1.2286 4.1657 0.4386
N 1.2654 2.8549 -0.0843
N 2.0927 2.5287 -1.0745
N 1.8870 1.2699 -1.3255
C 0.9221 0.8583 -0.4612
C 0.4118 -0.4613 -0.4054
C -0.0019 -1.5936 -0.3525
C -0.5012 -2.9169 -0.2813
N 0.2084 -4.0048 -0.0818
N -0.6668 -5.0640 -0.0765
C -1.8670 -4.5827 -0.2720
N -1.8235 -3.2331 -0.4072
N 0.5126 1.8434 0.3337
H -0.3282 2.8803 1.6087
H 1.9230 4.8342 -0.0417
H -2.7729 -5.1594 -0.3217
H -2.5841 -2.5986 -0.5700

19
O/N=C\n1nnc(C#Cc2nnc[nH]2)n1 conformer 3, 0.74 kcal/mol
O -3.7281 -2.1820 0.6446
N -3.5765 -3.3238 -0.0831
C -2.5245 -3.5008 -0.7805
N -1.4237 -2.6260 -0.9128
N -0.3801 -2.9380 -1.6780
N 0.4503 -1.9416 -1.5894
C -0.1250 -1.0344 -0.7567
C 0.4659 0.2012 -0.3958
C 0.9751 1.2556 -0.1045
C 1.5811 2.4853 0.2530
N 1.4315 3.6349 -0.3649
N 2.1923 4.5594 0.3097
C 2.7711 3.9400 1.3054
N 2.4212 2.6290 1.3193
N -1.3102 -1.4457 -0.3151
H -2.9502 -1.6074 0.5185
H -2.4178 -4.4076 -1.3514
H 3.4340 4.3892 2.0225
H 2.7134 1.9128 1.9594

19
O/N=C\n1nnc(C#Cc2nnc[nH]2)n1 conformer 4, 0.81 kcal/mol
O -0.5641 -0.7497 -5.3310
N -1.4476 -1.6484 -4.7744
C -1.4773 -1.6373 -3.5039
N -0.7386 -0.8441 -2.6032
N 0.1794 0.0859 -2.8933
N 0.5950 0.5468 -1.7540
C -0.0940 -0.1282 -0.7889
C 0.0836 0.0961 0.5981
C 0.2461 0.2993 1.7763
C 0.4573 0.5655 3.1496
N -0.1372 -0.0236 4.1631
N 0.3629 0.5433 5.3113
C 1.2364 1.4487 4.9540
N 1.3374 1.5062 3.6020
N -0.9402 -1.0100 -1.2957
H -0.6778 -0.9065 -6.2721
H -2.1471 -2.3162 -3.0039
H 1.8051 2.0693 5.6225
H 1.9208 2.1029 3.0436